## Calculated effects of one substituent (isolated molecules, 298.15 K, ±2 kJ/mol)

### Bond dissociation enthalpy

substituent: molecule | product | bond dissociation enthalpy (kJ/mol)
ethyl: C=CCCC(N)CC | C=CCC[CH]CC + [NH2] | 359.6
cyano: C=CCCC(N)C#N | C=CCC[CH]C#N + [NH2] | 328.7
4-fluorophenyl: C=CCCC(N)c1ccc(F)cc1 | C=CCC[CH]c1ccc(F)cc1 + [NH2] | 313.6
2-thienyl: C=CCCC(N)c1cccs1 | C=CCC[CH]c1cccs1 + [NH2] | 301.2
methylthio: C=CCCC(N)SC | C=CCC[CH]SC + [NH2] | 340.6
phenoxy: C=CCCC(N)Oc1ccccc1 | C=CCC[CH]Oc1ccccc1 + [NH2] | 372.4
2-furyl: C=CCCC(N)c1ccco1 | C=CCC[CH]c1ccco1 + [NH2] | 300.1
H: C=CCCCN | [CH2]CCC=C + [NH2] | 358.1

substituent: molecule | product | bond dissociation enthalpy (kJ/mol)
methoxycarbonyl: COCC(=O)OCC(=O)OC | COCC([O])=O + [CH2]C(=O)OC | 351.7
ethyl: CCCOC(=O)COC | [CH2]CC + COCC([O])=O | 380.0
acetyl: COCC(=O)OCC(C)=O | COCC([O])=O + [CH2]C(C)=O | 348.9
ethynyl: C#CCOC(=O)COC | C#C[CH2] + COCC([O])=O | 315.6
hydroxymethyl: COCC(=O)OCCO | COCC([O])=O + [CH2]CO | 382.1
mercapto: COCC(=O)OCS | COCC([O])=O + [CH2]S | 352.2
vinyl: C=CCOC(=O)COC | [CH2]C=C + COCC([O])=O | 313.5
carboxy: COCC(=O)OCC(=O)O | COCC([O])=O + [CH2]C(=O)O | 351.8
cyclopropyl: COCC(=O)OCC1CC1 | COCC([O])=O + [CH2]C1CC1 | 368.9
acetoxy: COCC(=O)OCOC(C)=O | COCC([O])=O + [CH2]OC(C)=O | 380.5
methylsulfonyl: COCC(=O)OCS(C)(=O)=O | COCC([O])=O + [CH2]S(C)(=O)=O | 370.3
hydroxy: COCC(=O)OCO | COCC([O])=O + [CH2]O | 393.1
methoxy: COCOC(=O)COC | [CH2]OC + COCC([O])=O | 377.2
nitro: COCC(=O)OC[N+](=O)[O-] | COCC([O])=O + [CH2][N+](=O)[O-] | 370.8
allyl: C=CCCOC(=O)COC | [CH2]CC=C + COCC([O])=O | 380.3
amino: COCC(=O)OCN | COCC([O])=O + [CH2]N | 368.9
chloromethyl: COCC(=O)OCCCl | COCC([O])=O + [CH2]CCl | 372.8
tert-butyl: COCC(=O)OCC(C)(C)C | COCC([O])=O + [CH2]C(C)(C)C | 384.0
aminomethyl: COCC(=O)OCCN | COCC([O])=O + [CH2]CN | 381.7
bromo: COCC(=O)OCBr | COCC([O])=O + [CH2]Br | 363.7
isopropyl: COCC(=O)OCC(C)C | COCC([O])=O + [CH2]C(C)C | 381.5
H: COCC(=O)OC | COCC([O])=O + [CH3] | 370.8
methyl: CCOC(=O)COC | [CH2]C + COCC([O])=O | 378.9
trifluoromethyl: COCC(=O)OCC(F)(F)F | COCC([O])=O + [CH2]C(F)(F)F | 370.8
carbamoyl: COCC(=O)OCC(N)=O | COCC([O])=O + [CH2]C(N)=O | 358.7
methylthio: COCC(=O)OCSC | COCC([O])=O + [CH2]SC | 340.3
phenyl: COCC(=O)OCc1ccccc1 | COCC([O])=O + [CH2]c1ccccc1 | 325.0
4-cyanophenyl: COCC(=O)OCc1ccc(C#N)cc1 | COCC([O])=O + [CH2]c1ccc(C#N)cc1 | 319.8
dimethylamino: COCC(=O)OCN(C)C | COCC([O])=O + [CH2]N(C)C | 360.9
benzyl: COCC(=O)OCCc1ccccc1 | COCC([O])=O + [CH2]Cc1ccccc1 | 382.5
4-pyridyl: COCC(=O)OCc1ccncc1 | COCC([O])=O + [CH2]c1ccncc1 | 324.8
formyl: COCC(=O)OCC=O | COCC([O])=O + [CH2]C=O | 340.0
chloro: COCC(=O)OCCl | COCC([O])=O + [CH2]Cl | 361.3
acetamido: COCC(=O)OCNC(C)=O | COCC([O])=O + [CH2]NC(C)=O | 366.2
cyano: COCC(=O)OCC#N | COCC([O])=O + [CH2]C#N | 323.8
propynyl: CC#CCOC(=O)COC | [CH2]C#CC + COCC([O])=O | 317.3
fluoro: COCC(=O)OCF | COCC([O])=O + [CH2]F | 397.1

### Deprotonation enthalpy

substituent: molecule | product | deprotonation enthalpy (kJ/mol)
propynyl: CC#CC(N)C(=O)NCC1CCC1 | CC#C[C-](N)C(=O)NCC1CCC1 | 1503.5
dimethylphosphino: CP(C)C(N)C(=O)NCC1CCC1 | CP(C)[C-](N)C(=O)NCC1CCC1 | 1517.1
H: NCC(=O)NCC1CCC1 | N[CH-]C(=O)NCC1CCC1 | 1579.0
phenoxy: NC(Oc1ccccc1)C(=O)NCC1CCC1 | N[C-](Oc1ccccc1)C(=O)NCC1CCC1 | 1556.1
cyano: N#CC(N)C(=O)NCC1CCC1 | N#C[C-](N)C(=O)NCC1CCC1 | 1447.8
4-aminophenyl: Nc1ccc(C(N)C(=O)NCC2CCC2)cc1 | Nc1ccc([C-](N)C(=O)NCC2CCC2)cc1 | 1517.4